Vibrations (computed, isolated molecules, harmonic)

**CC(=O)C#CCOC(=O)c1cnn[nH]1, C8H7N3O3**

Vibrational wavenumbers, cm⁻¹: 21, 25, 33, 78, 98, 113, 129, 146, 179, 244, 309, 332, 342, 409, 496, 553, 582, 592, 626, 658, 705, 733, 786, 807, 880, 960, 979, 997, 1031, 1048, 1058, 1073, 1094, 1135, 1191, 1238, 1259, 1309, 1343, 1380, 1398, 1416, 1467, 1472, 1478, 1480, 1601, 1746, 1787, 2290, 3049, 3090, 3122, 3150, 3168, 3291, 3644
Zero-point energy: 93.8 kcal/mol
Entropy at 298.15 K (vibrations below 60 cm^-1 counted as 60): 492.4 J/(mol K)
Rotational constants (GHz): 1.503, 0.277, 0.259

**CC(=O)Nc1ccc2ccccc2c1NC(=O)c1ccnnc1, C17H14N4O2**

Vibrational wavenumbers, cm⁻¹: 22, 29, 45, 55, 61, 65, 98, 112, 153, 158, 172, 195, 237, 289, 306, 311, 331, 360, 374, 424, 430, 449, 488, 513, 519, 526, 544, 560, 601, 623, 638, 667, 670, 699, 713, 742, 754, 759, 772, 779, 792, 822, 874, 890, 894, 918, 960, 963, 975, 976, 993, 999, 1010, 1015, 1037, 1056, 1062, 1072, 1097, 1108, 1151, 1164, 1169, 1178, 1223, 1233, 1255, 1284, 1295, 1307, 1336, 1377, 1381, 1410, 1417, 1433, 1464, 1478, 1490, 1497, 1511, 1539, 1544, 1564, 1592, 1631, 1633, 1651, 1678, 1732, 1743, 3059, 3139, 3158, 3176, 3177, 3178, 3192, 3195, 3196, 3206, 3218, 3224, 3467, 3629
Zero-point energy: 179.2 kcal/mol
Entropy at 298.15 K (vibrations below 60 cm^-1 counted as 60): 598.4 J/(mol K)
Rotational constants (GHz): 0.390, 0.193, 0.139

**CN(C)C/C=N/C[N+](=O)[O-], C5H11N3O2**

Vibrational wavenumbers, cm⁻¹: 29, 35, 62, 85, 120, 230, 260, 270, 321, 349, 365, 392, 446, 501, 568, 638, 741, 855, 908, 948, 1017, 1060, 1073, 1078, 1106, 1124, 1143, 1200, 1211, 1245, 1298, 1312, 1352, 1372, 1405, 1413, 1448, 1473, 1489, 1493, 1497, 1506, 1508, 1520, 1623, 1732, 2950, 2955, 2973, 3027, 3032, 3059, 3080, 3086, 3128, 3133, 3169
Zero-point energy: 109.2 kcal/mol
Entropy at 298.15 K (vibrations below 60 cm^-1 counted as 60): 438.2 J/(mol K)
Rotational constants (GHz): 3.555, 0.567, 0.506

**C=C(C)[C@@H]1C=C(COC)C1, C9H14O**

Vibrational wavenumbers, cm⁻¹: 44, 52, 77, 123, 161, 180, 201, 248, 305, 339, 376, 408, 486, 528, 551, 704, 730, 759, 870, 910, 918, 933, 944, 972, 992, 1007, 1031, 1046, 1075, 1112, 1140, 1186, 1192, 1206, 1222, 1231, 1255, 1286, 1341, 1380, 1386, 1415, 1447, 1476, 1477, 1488, 1491, 1498, 1500, 1518, 1683, 1702, 2992, 2996, 3027, 3035, 3051, 3056, 3086, 3087, 3107, 3128, 3141, 3144, 3188, 3232
Zero-point energy: 131.3 kcal/mol
Entropy at 298.15 K (vibrations below 60 cm^-1 counted as 60): 436.5 J/(mol K)
Rotational constants (GHz): 2.535, 0.719, 0.671

**C#C[C@@H]1CCC[C@@H](C#C)O1, C9H10O**

Vibrational wavenumbers, cm⁻¹: 82, 114, 140, 164, 251, 267, 340, 385, 411, 485, 499, 529, 586, 641, 644, 674, 675, 690, 803, 857, 887, 917, 933, 986, 1062, 1077, 1079, 1118, 1134, 1194, 1235, 1289, 1317, 1344, 1369, 1372, 1376, 1396, 1405, 1478, 1487, 1502, 2165, 2183, 3003, 3041, 3048, 3048, 3089, 3093, 3102, 3106, 3459, 3465
Zero-point energy: 102.9 kcal/mol
Entropy at 298.15 K (vibrations below 60 cm^-1 counted as 60): 396.0 J/(mol K)
Rotational constants (GHz): 2.149, 1.031, 0.847

**NS(=O)(=O)[C@@]12CNCO[C@H]1CCCN2, C7H15N3O3S**

Vibrational wavenumbers, cm⁻¹: 56, 120, 146, 184, 216, 231, 255, 278, 290, 316, 343, 365, 398, 415, 427, 456, 464, 503, 537, 585, 593, 623, 669, 679, 769, 828, 844, 878, 886, 905, 924, 971, 986, 1009, 1027, 1084, 1094, 1111, 1118, 1131, 1163, 1180, 1192, 1198, 1211, 1244, 1257, 1296, 1312, 1344, 1352, 1360, 1382, 1382, 1388, 1409, 1413, 1432, 1489, 1490, 1504, 1506, 1510, 1522, 1540, 1593, 2936, 3008, 3016, 3039, 3042, 3070, 3088, 3097, 3098, 3137, 3148, 3524, 3543, 3552, 3633
Zero-point energy: 154.8 kcal/mol
Entropy at 298.15 K (vibrations below 60 cm^-1 counted as 60): 452.3 J/(mol K)
Rotational constants (GHz): 0.814, 0.751, 0.543